Bond lengths and angles, calculated (gas phase, atoms numbered as in the SMILES, hydrogens last)

O=C1C=CC[C@@H](c2ccc([N+](=O)[O-])cc2)C1

bond: length (Å)
O1=C2: 1.215
C2-C3: 1.475
C3=C4: 1.339
C4-C5: 1.499
C5-C6: 1.530
C6-C7: 1.507
C7:C8: 1.398
C8:C9: 1.386
C9:C10: 1.387
C10-N11: 1.468
N11=O12: 1.222
N11-O13: 1.222
C10:C14: 1.384
C14:C15: 1.389
C6-C16: 1.530
C16-C2: 1.514
C15:C7: 1.394

angle: value (degrees)
O1-C2-C3: 121.7
O1-C2-C16: 121.9
C3-C2-C16: 116.4
C2-C3-C4: 121.7
C3-C4-C5: 123.3
C4-C5-C6: 111.9
C5-C6-C7: 111.7
C5-C6-C16: 109.8
C7-C6-C16: 112.3
C6-C7-C8: 120.9
C6-C7-C15: 120.4
C8-C7-C15: 118.7
C7-C8-C9: 121.1
C8-C9-C10: 118.5

c1ncc2c(n1)[C@@H]1CCCC[C@H]1CCCN2

bond: length (Å)
C1:N2: 1.331
N2:C3: 1.334
C3:C4: 1.390
C4:C5: 1.401
C5:N6: 1.337
C5-C7: 1.500
C7-C8: 1.528
C8-C9: 1.523
C9-C10: 1.524
C10-C11: 1.524
C11-C12: 1.528
C12-C13: 1.531
C13-C14: 1.537
C14-C15: 1.523
C15-N16: 1.473
N6:C1: 1.332
C12-C7: 1.537
N16-C4: 1.416

angle: value (degrees)
N2-C1-N6: 127.0
C1-N2-C3: 115.1
N2-C3-C4: 123.3
C3-C4-C5: 116.5
C3-C4-N16: 121.9
C5-C4-N16: 121.6
C4-C5-N6: 120.5
C4-C5-C7: 121.3
N6-C5-C7: 118.2
C5-N6-C1: 117.5
C5-C7-C8: 111.9
C5-C7-C12: 110.7
C8-C7-C12: 110.8
C7-C8-C9: 110.9